Computed isomers of C12H7BrN6O3 (isolated molecules, 298.15 K, from a machine-learned potential, ±0.3 kcal/mol)

| isomer | ΔH relative to the lowest isomer listed (kcal/mol) |
| --- | --- |
| O=C(Cc1cccc2c(Br)nnc(/C=N\O)c12)c1nnon1 | 1.3 |
| O=C(Cc1cccc2c(Br)nnc(/C=N/O)c12)c1nnon1 | 0.0 |